# Reaction thermochemistry, computed (gas phase, 298.15 K, from a machine-learned potential, ±3 kJ/mol)

{"reaction": "C=CCCC(N)C#N + O = C=CCCC(N)C(N)=O", "type": "addition of water to the C≡N bond", "reaction_enthalpy_kj_per_mol": -81, "gibbs_energy_of_reaction_kj_per_mol": -33}
{"reaction": "C=CCCC(N)C#N + Br = CC(Br)CCC(N)C#N", "type": "addition of hydrogen bromide to the C=C bond", "reaction_enthalpy_kj_per_mol": -81, "gibbs_energy_of_reaction_kj_per_mol": -34}
{"reaction": "C=CCCC(N)C#N + O = N#CC(N)CCCCO", "type": "addition of water to the C=C bond", "reaction_enthalpy_kj_per_mol": -31, "gibbs_energy_of_reaction_kj_per_mol": 16}
{"reaction": "C=CCCC(N)C#N + Br = N#CC(N)CCCCBr", "type": "addition of hydrogen bromide to the C=C bond", "reaction_enthalpy_kj_per_mol": -67, "gibbs_energy_of_reaction_kj_per_mol": -24}
{"reaction": "C=CCCC(N)SC + ClCl = C=CC(Cl)CC(N)SC + Cl", "type": "chlorination of a saturated carbon", "reaction_enthalpy_kj_per_mol": -126, "gibbs_energy_of_reaction_kj_per_mol": -124}
{"reaction": "C=CCCC(N)SC + Cl = CSC(N)CCCCCl", "type": "addition of hydrogen chloride to the C=C bond", "reaction_enthalpy_kj_per_mol": -60, "gibbs_energy_of_reaction_kj_per_mol": -15}
{"reaction": "C=CCCC(N)SC + C = C=CCCC + CSCN", "type": "exchange of groups with methane", "reaction_enthalpy_kj_per_mol": 25, "gibbs_energy_of_reaction_kj_per_mol": 15}
{"reaction": "C=CCCC(N)SC + C=CC=C = CSC(N)CCC1CC=CCC1", "type": "Diels-Alder reaction with 1,3-butadiene", "reaction_enthalpy_kj_per_mol": -161, "gibbs_energy_of_reaction_kj_per_mol": -97}
{"reaction": "CC#CC(C)N + C = CC#CC + CCN", "type": "exchange of groups with methane", "reaction_enthalpy_kj_per_mol": 17, "gibbs_energy_of_reaction_kj_per_mol": 13}
{"reaction": "CC#CC(C)N + [H][H] = CC=CC(C)N", "type": "hydrogenation of the C#C bond to C=C", "reaction_enthalpy_kj_per_mol": -166, "gibbs_energy_of_reaction_kj_per_mol": -125}
{"reaction": "CC#CC(C)N + C = CC + CC#CCN", "type": "exchange of groups with methane", "reaction_enthalpy_kj_per_mol": 23, "gibbs_energy_of_reaction_kj_per_mol": 19}
{"reaction": "CC#CC(C)N + ClCl = CC#CC(N)CCl + Cl", "type": "chlorination of a saturated carbon", "reaction_enthalpy_kj_per_mol": -118, "gibbs_energy_of_reaction_kj_per_mol": -116}
{"reaction": "CC#CC(N)COC(F)(F)F + C = CC#CCN + CCOC(F)(F)F", "type": "exchange of groups with methane", "reaction_enthalpy_kj_per_mol": 18, "gibbs_energy_of_reaction_kj_per_mol": 7}
{"reaction": "CC#CC(N)COC(F)(F)F + ClCl = CC#CC(N)(Cl)COC(F)(F)F + Cl", "type": "chlorination of a saturated carbon", "reaction_enthalpy_kj_per_mol": -131, "gibbs_energy_of_reaction_kj_per_mol": -127}
{"reaction": "CC#CC(N)COC(F)(F)F + [H][H] = CC=CC(N)COC(F)(F)F", "type": "hydrogenation of the C#C bond to C=C", "reaction_enthalpy_kj_per_mol": -171, "gibbs_energy_of_reaction_kj_per_mol": -130}
{"reaction": "CC#CC(N)COC(F)(F)F + C = C#CC(N)COC(F)(F)F + CC", "type": "exchange of groups with methane", "reaction_enthalpy_kj_per_mol": 32, "gibbs_energy_of_reaction_kj_per_mol": 33}
{"reaction": "CC#CC(N)CSC + OO = CC#CC(N)CS(C)=O + O", "type": "oxidation of the sulfur atom with hydrogen peroxide", "reaction_enthalpy_kj_per_mol": -217, "gibbs_energy_of_reaction_kj_per_mol": -208}
{"reaction": "CC#CC(N)CSC + ClCl = CC#CC(N)C(Cl)SC + Cl", "type": "chlorination of a saturated carbon", "reaction_enthalpy_kj_per_mol": -121, "gibbs_energy_of_reaction_kj_per_mol": -119}
{"reaction": "CC#CC(N)CSC + [H][H] = CC=CC(N)CSC", "type": "hydrogenation of the C#C bond to C=C", "reaction_enthalpy_kj_per_mol": -167, "gibbs_energy_of_reaction_kj_per_mol": -126}
{"reaction": "CC#CC(N)CSC + ClCl = CSCC(N)C#CCCl + Cl", "type": "chlorination of a saturated carbon", "reaction_enthalpy_kj_per_mol": -103, "gibbs_energy_of_reaction_kj_per_mol": -99}
{"reaction": "CC#CCC(N)C(F)(F)F + ClCl = CC#CCC(N)(Cl)C(F)(F)F + Cl", "type": "chlorination of a saturated carbon", "reaction_enthalpy_kj_per_mol": -128, "gibbs_energy_of_reaction_kj_per_mol": -124}
{"reaction": "CC#CCC(N)C(F)(F)F + C = CC#CC + CC(N)C(F)(F)F", "type": "exchange of groups with methane", "reaction_enthalpy_kj_per_mol": 3, "gibbs_energy_of_reaction_kj_per_mol": -1}
{"reaction": "CC#CCC(N)C(F)(F)F + C = CC#CCCN + CC(F)(F)F", "type": "exchange of groups with methane", "reaction_enthalpy_kj_per_mol": 11, "gibbs_energy_of_reaction_kj_per_mol": 3}
{"reaction": "CC#CCC(N)C(F)(F)F + [H][H] = CC=CCC(N)C(F)(F)F", "type": "hydrogenation of the C#C bond to C=C", "reaction_enthalpy_kj_per_mol": -164, "gibbs_energy_of_reaction_kj_per_mol": -124}